**Reaction thermochemistry (calculated, isolated molecules, 298.15 K, from a machine-learned potential, ±2 kJ/mol)**

reaction	type	reaction enthalpy (kJ/mol)	Gibbs energy of reaction (kJ/mol)	log10 K
C=COC(C=C)N(C)C + ClCl (chlorine) = C=COC(Cl)(C=C)N(C)C + Cl (hydrogen chloride)	chlorination of a saturated carbon	-136	-135	23.6
C=COC(C=C)S(C)=O + [H][H] (hydrogen) = C=COC(CC)S(C)=O	hydrogenation of the C=C bond	-130	-96	16.9
C=COC(C=C)SC + Cl (hydrogen chloride) = C=COC(CCCl)SC	addition of hydrogen chloride to the C=C bond	-66	-23	4.0
C=COC(Cl)C=C + O (water) = C=COC(Cl)CCO	addition of water to the C=C bond	-46	2	-0.4
C=COC(F)C=C + C (methane) = C=C (ethylene) + C=COC(C)F	exchange of groups with methane	7	5	-0.8
C=COC([SiH3])C=C + [H][H] (hydrogen) = C=CC([SiH3])OCC	hydrogenation of the C=C bond	-116	-82	14.3
C=CC=COP(=O)(O)O + [H][H] (hydrogen) = C=CCCOP(=O)(O)O	hydrogenation of the C=C bond	-104	-68	11.9
C=COP(=O)(O)O + O (water) = C=CO (vinyl alcohol) + O=P(O)(O)O (phosphoric acid)	hydrolysis of the phosphate	-5	-6	1.1
CC=COP(=O)(O)O + C=CC=C (1,3-butadiene) = CC1CC=CCC1OP(=O)(O)O	Diels-Alder reaction with 1,3-butadiene	-179	-114	20.0
CCC=COP(=O)(O)O + Cl (hydrogen chloride) = CCCC(Cl)OP(=O)(O)O	addition of hydrogen chloride to the C=C bond	-70	-22	3.9
N#CC=COP(=O)(O)O + [H][H] (hydrogen) = N#CCCOP(=O)(O)O	hydrogenation of the C=C bond	-127	-86	15.1
NCC=COP(=O)(O)O + Br (hydrogen bromide) = NCCC(Br)OP(=O)(O)O	addition of hydrogen bromide to the C=C bond	-70	-25	4.3